## Conformers, calculated (isolated molecules, atoms numbered as in the SMILES, hydrogens last, from a machine-learned potential, ±0.004 eV)

### COC(=O)[C@](O)(C1CCCCC1)[C@H]1CC[C@@H]2c3csnc3CS[C@H]12

conformer,shape,relative energy (eV)
1,C1-O2-C3-O4 -5°; O2-C3-C5-O6 173°; C3-C5-O6-H28 3°; C3-C5-C7-C8 -83°; C3-C5-C13-C14 -175°; C5 on C7 equatorial; hydrogen bond O6-H···O4 1.94 Å,0.000
2,C1-O2-C3-O4 -1°; O2-C3-C5-O6 -2°; C3-C5-O6-H28 6°; C3-C5-C7-C8 174°; C3-C5-C13-C14 -58°; C5 on C7 equatorial,0.037
3,C1-O2-C3-O4 -4°; O2-C3-C5-O6 177°; C3-C5-O6-H28 -1°; C3-C5-C7-C8 173°; C3-C5-C13-C14 -172°; hydrogen bond O6-H···O4 2.00 Å,0.095
4,C1-O2-C3-O4 1°; O2-C3-C5-O6 -153°; C3-C5-O6-H28 -30°; C3-C5-C7-C8 -57°; C3-C5-C13-C14 -57°; C5 on C7 equatorial; hydrogen bond O6-H···O4 2.08 Å,0.114
5,C1-O2-C3-O4 -5°; O2-C3-C5-O6 174°; C3-C5-O6-H28 2°; C3-C5-C7-C8 54°; C3-C5-C13-C14 -179°; hydrogen bond O6-H···O4 1.98 Å,0.127

### ON[C@H]1CCC[C@H]1O

conformer,shape,relative energy (eV)
1,H9-O1-N2-C3 -127°; O1-N2-C3-C4 -170°; C6-C7-O8-H19 -173°; hydrogen bond O8-H···O1 2.21 Å,0.000
2,H9-O1-N2-C3 -123°; O1-N2-C3-C4 63°; C6-C7-O8-H19 145°,0.063
3,H9-O1-N2-C3 -90°; O1-N2-C3-C4 -48°; C6-C7-O8-H19 154°; hydrogen bond O1-H···O8 2.26 Å,0.078
4,H9-O1-N2-C3 119°; O1-N2-C3-C4 -72°; C6-C7-O8-H19 148°; hydrogen bond O8-H···O1 1.92 Å,0.089
5,H9-O1-N2-C3 127°; O1-N2-C3-C4 54°; C6-C7-O8-H19 -68°,0.112

19
ON[C@H]1CCC[C@H]1O conformer 1, 0.000 eV
O 1.3133 2.2681 0.8894
N 1.4845 1.3020 -0.1759
C 0.1947 0.6695 -0.3806
C 0.3120 -0.5291 -1.3138
C -1.0088 -1.2540 -1.0717
C -1.1782 -1.1845 0.4512
C -0.4735 0.1027 0.9018
O 0.4947 -0.2445 1.8833
H 1.6511 3.0759 0.4986
H 2.0832 0.6031 0.2553
H -0.4718 1.4121 -0.8241
H 1.1452 -1.1593 -0.9898
H 0.4824 -0.2442 -2.3494
H -1.8154 -0.7140 -1.5715
H -1.0149 -2.2748 -1.4483
H -2.2187 -1.2248 0.7661
H -0.6556 -2.0145 0.9266
H -1.1701 0.8293 1.3209
H 0.8459 0.5808 2.2317

19
ON[C@H]1CCC[C@H]1O conformer 2, 0.063 eV
O -0.4673 2.4701 -1.4588
N -0.9144 1.1105 -1.3317
C 0.1356 0.3451 -0.6723
C 0.4241 0.8204 0.7513
C 0.8704 -0.4485 1.5154
C 0.6659 -1.6227 0.5369
C -0.3313 -1.0976 -0.4783
O -1.6221 -1.1246 0.1113
H -1.1526 2.9632 -1.0036
H -0.9717 0.8007 -2.2966
H 1.0593 0.3418 -1.2625
H -0.4942 1.2225 1.1788
H 1.1693 1.6112 0.7657
H 1.9071 -0.3823 1.8397
H 0.2611 -0.5846 2.4053
H 1.5974 -1.8716 0.0258
H 0.2924 -2.5242 1.0175
H -0.3311 -1.6690 -1.4121
H -2.0979 -0.3604 -0.2318

19
ON[C@H]1CCC[C@H]1O conformer 3, 0.078 eV
O 0.4265 1.1274 -1.9243
N 0.1739 -0.2878 -1.9336
C 0.1651 -0.7865 -0.5602
C 1.3393 -0.3623 0.3411
C 0.6928 0.0702 1.6617
C -0.6227 0.7007 1.2116
C -1.1183 -0.2763 0.1586
O -2.0449 0.3341 -0.7235
H -0.4669 1.4825 -1.8659
H 0.9853 -0.6531 -2.4173
H 0.1202 -1.8721 -0.6691
H 1.8312 0.4936 -0.1188
H 2.0737 -1.1565 0.4631
H 0.4930 -0.7990 2.2920
H 1.3180 0.7534 2.2328
H -1.3402 0.8530 2.0150
H -0.4290 1.6607 0.7306
H -1.5987 -1.1245 0.6571
H -1.9983 -0.1575 -1.5510

19
ON[C@H]1CCC[C@H]1O conformer 4, 0.089 eV
O 0.4704 1.9089 1.6649
N -0.5909 0.9368 1.7865
C -0.5273 -0.0162 0.6828
C -0.9423 0.5610 -0.6691
C -0.4098 -0.4554 -1.7043
C 0.4334 -1.4729 -0.9019
C 0.7924 -0.7337 0.3751
O 1.8450 0.1624 0.0571
H -0.0066 2.7360 1.5793
H -0.3441 0.4499 2.6418
H -1.2418 -0.7917 0.9782
H -2.0188 0.7081 -0.7248
H -0.4641 1.5296 -0.8038
H 0.2069 0.0459 -2.4456
H -1.2196 -0.9512 -2.2361
H -0.1546 -2.3590 -0.6579
H 1.3284 -1.7942 -1.4292
H 1.0941 -1.4023 1.1885
H 1.7493 0.9379 0.6185

### ON[C@H]1CCC[C@@H]1O

conformer,shape,relative energy (eV)
1,H9-O1-N2-C3 135°; O1-N2-C3-C4 179°; C6-C7-O8-H19 -164°; hydrogen bond O8-H···O1 2.16 Å,0.000
2,H9-O1-N2-C3 -126°; O1-N2-C3-C4 -47°; C6-C7-O8-H19 -164°,0.020
3,H9-O1-N2-C3 125°; O1-N2-C3-C4 63°; C6-C7-O8-H19 -167°,0.036
4,H9-O1-N2-C3 128°; O1-N2-C3-C4 -67°; C6-C7-O8-H19 -50°,0.057
5,H9-O1-N2-C3 123°; O1-N2-C3-C4 53°; C6-C7-O8-H19 65°,0.109

19
ON[C@H]1CCC[C@@H]1O conformer 1, 0.000 eV
O 0.8149 -0.7362 -2.5759
N 1.0316 0.3618 -1.6543
C 0.6037 -0.0942 -0.3397
C 0.8167 0.9893 0.7066
C -0.0673 0.5241 1.8720
C -1.2416 -0.2372 1.2162
C -0.8972 -0.3489 -0.2724
O -1.2910 -1.6137 -0.7674
H 0.4125 -0.2929 -3.3261
H 2.0433 0.4498 -1.6383
H 1.1162 -1.0200 -0.0466
H 0.4549 1.9361 0.3013
H 1.8611 1.1207 0.9869
H 0.4983 -0.1450 2.5195
H -0.3987 1.3588 2.4857
H -2.1938 0.2677 1.3617
H -1.3402 -1.2435 1.6189
H -1.3876 0.4507 -0.8413
H -0.8357 -1.7274 -1.6068

19
ON[C@H]1CCC[C@@H]1O conformer 2, 0.020 eV
O -1.4146 0.4158 -2.0572
N 0.0229 0.3938 -1.9909
C 0.4275 0.3366 -0.5911
C -0.2462 1.2908 0.4081
C -0.3354 0.4875 1.7313
C 0.4341 -0.8171 1.4756
C 0.2129 -1.0489 -0.0034
O 1.0910 -2.0189 -0.5339
H -1.6071 -0.3217 -2.6388
H 0.2886 1.2974 -2.3674
H 1.5086 0.5044 -0.6142
H -1.2357 1.5634 0.0486
H 0.3305 2.2069 0.5234
H 0.0669 1.0382 2.5783
H -1.3770 0.2644 1.9595
H 1.5045 -0.6808 1.6429
H 0.0986 -1.6461 2.0943
H -0.8307 -1.3410 -0.1745
H 1.0606 -1.9247 -1.4905

19
ON[C@H]1CCC[C@@H]1O conformer 3, 0.036 eV
O -0.7064 0.5396 -2.7921
N -1.1516 -0.1298 -1.5986
C -0.0598 -0.1214 -0.6413
C 0.4368 1.2241 -0.1247
C 1.1798 0.8592 1.1772
C 0.6176 -0.5157 1.6160
C -0.5030 -0.8240 0.6334
O -0.6892 -2.2149 0.4885
H -0.8769 -0.1136 -3.4733
H -1.8761 0.4892 -1.2440
H 0.7616 -0.6929 -1.0790
H 1.0562 1.7527 -0.8444
H -0.4283 1.8565 0.0929
H 1.0365 1.6210 1.9403
H 2.2508 0.7889 0.9974
H 1.3673 -1.2998 1.5150
H 0.2699 -0.5241 2.6463
H -1.4374 -0.3538 0.9740
H -1.2478 -2.3411 -0.2836

19
ON[C@H]1CCC[C@@H]1O conformer 4, 0.057 eV
O -0.2287 1.5516 1.9874
N 0.8311 0.5846 1.8353
C 0.5849 -0.1515 0.6029
C -0.6747 -1.0264 0.6413
C -1.3063 -0.9086 -0.7657
C -0.2266 -0.2600 -1.6362
C 0.4465 0.6951 -0.6649
O 1.6688 1.2667 -1.0945
H -0.5385 1.3756 2.8773
H 1.6470 1.1680 1.6690
H 1.4762 -0.7770 0.4795
H -1.3533 -0.6633 1.4089
H -0.4213 -2.0554 0.8872
H -2.1764 -0.2535 -0.7268
H -1.6405 -1.8669 -1.1564
H -0.6160 0.2352 -2.5233
H 0.5044 -1.0087 -1.9601
H -0.2113 1.5387 -0.4558
H 2.2348 0.5558 -1.4050